Proton affinities (computed, gas phase, 298.15 K, from a machine-learned potential, ±0.7 kcal/mol):

O=C(COC(F)(F)F)ON=CS

ion formed: atom, proton affinity (kcal/mol)
O=C(COC(F)(F)F)O[NH+]=CS: N, 201.9
[OH+]=C(COC(F)(F)F)ON=CS: O, 195.4
O=C(COC(F)(F)F)[OH+]N=CS: O, 172.5
O=C(COC(F)(F)F)ON=C[SH2+]: S, 170.1

COC(=O)CC(=O)C(C)(OC(=O)Nc1[nH]nnc1N)c1ncsn1

COC(=O)CC(=O)C(C)(OC(=O)Nc1[nH]nnc1[NH3+])c1ncsn1: N, 225.4
COC(=O)CC(=O)C(C)(OC(=O)Nc1[nH]n[nH+]c1N)c1ncsn1: N, 225.1
COC(=O)CC(=O)C(C)(OC(=O)Nc1[nH][nH+]nc1N)c1ncsn1: N, 224.3
COC(=O)CC(=O)C(C)(OC(=O)Nc1[nH]nnc1N)c1nsc[nH+]1: N, 217.7
COC(=[OH+])CC(=O)C(C)(OC(=O)Nc1[nH]nnc1N)c1ncsn1: O, 211.2